Bonds broken and formed (computed, gas phase, 298.15 K, bond dissociation enthalpies in kcal/mol, from a machine-learned potential, ±0.6 kcal/mol)

CC(C)n1nnnc1OB(O)O + hydrogen fluoride (F) -> fluoromethane (CF) + CCn1nnnc1OB(O)O
Broken: C-C in CC(C)n1nnnc1OB(O)O 85.6, F-H in hydrogen fluoride (F) 136.3
Formed: C-F in fluoromethane (CF) 110.3, C-H in CCn1nnnc1OB(O)O 94.7
ΔH = 221.9 - 205.0 = 16.9 kcal/mol